## Conformers (computed, isolated molecules, atoms numbered as in the SMILES, hydrogens last, machine-learned potential, ±0.1 kcal/mol)

### C/N=C(\Cc1ccco1)OC

{"conformer": "1", "shape": "N2-C3-C4-C5 84°; C3-C4-C5-C6 -3°; N2-C3-O10-C11 -1°", "delta_e_kcal_per_mol": 0.00}
{"conformer": "2", "shape": "N2-C3-C4-C5 -84°; C3-C4-C5-C6 1°; N2-C3-O10-C11 2°", "delta_e_kcal_per_mol": 0.03}
{"conformer": "3", "shape": "N2-C3-C4-C5 -82°; C3-C4-C5-C6 -7°; N2-C3-O10-C11 1°", "delta_e_kcal_per_mol": 0.06}
{"conformer": "4", "shape": "N2-C3-C4-C5 94°; C3-C4-C5-C6 100°; N2-C3-O10-C11 -2°", "delta_e_kcal_per_mol": 0.32}
{"conformer": "5", "shape": "N2-C3-C4-C5 69°; C3-C4-C5-C6 -120°; N2-C3-O10-C11 -1°", "delta_e_kcal_per_mol": 0.45}

### C/N=C(/Cc1ccncc1)OC

{"conformer": "1", "shape": "N2-C3-C4-C5 -104°; C3-C4-C5-C6 35°; N2-C3-O11-C12 -174°", "delta_e_kcal_per_mol": 0.00}
{"conformer": "2", "shape": "N2-C3-C4-C5 1°; C3-C4-C5-C6 -90°; N2-C3-O11-C12 -179°", "delta_e_kcal_per_mol": 1.85}

### COC(=O)C/C(=N/CC(C)C)OC

{"conformer": "1", "shape": "C1-O2-C3-O4 0°; O2-C3-C5-C6 -164°; C3-C5-C6-N7 100°; C6-N7-C8-C9 174°; N7-C8-C9-C10 -64°", "delta_e_kcal_per_mol": 0.00}
{"conformer": "2", "shape": "C1-O2-C3-O4 1°; O2-C3-C5-C6 150°; C3-C5-C6-N7 -96°; C6-N7-C8-C9 -178°; N7-C8-C9-C10 -62°", "delta_e_kcal_per_mol": 0.12}
{"conformer": "3", "shape": "C1-O2-C3-O4 0°; O2-C3-C5-C6 -164°; C3-C5-C6-N7 99°; C6-N7-C8-C9 83°; N7-C8-C9-C10 59°", "delta_e_kcal_per_mol": 0.44}
{"conformer": "4", "shape": "C1-O2-C3-O4 -1°; O2-C3-C5-C6 30°; C3-C5-C6-N7 -112°; C6-N7-C8-C9 -172°; N7-C8-C9-C10 63°", "delta_e_kcal_per_mol": 0.45}
{"conformer": "5", "shape": "C1-O2-C3-O4 -7°; O2-C3-C5-C6 -86°; C3-C5-C6-N7 4°; C6-N7-C8-C9 -176°; N7-C8-C9-C10 62°", "delta_e_kcal_per_mol": 0.53}